# Proton affinities of CC(=O)ON1CCOC(C(=O)O)C1 (calculated, gas phase, 298.15 K, ±2 kJ/mol)

ion formed,atom,proton affinity (kJ/mol)
CC(=O)O[NH+]1CCOC(C(=O)O)C1,N,922
CC(=O)ON1CCOC(C(O)=[OH+])C1,O,874
CC(=[OH+])ON1CCOC(C(=O)O)C1,O,856
CC(=O)ON1CC[OH+]C(C(=O)O)C1,O,803